A distorted molecule: calculated positions (Å) and forces (kJ/mol/Å, ±0.9); atoms in the order of the SMILES, hydrogens last

NC(=O)[C@H](C=O)CC1CCC1

Energy above the relaxed shape: 32.4 kJ/mol

Positions:
N1 -2.370 0.704 -1.582
C2 -1.998 1.230 -0.387
O3 -2.734 1.426 0.554
C4 -0.497 1.700 -0.259
C5 0.376 1.663 -1.432
O6 0.141 1.254 -2.561
C7 0.116 0.919 0.918
C8 0.174 -0.589 0.694
C9 1.156 -1.196 -0.411
C10 1.380 -2.355 0.621
C11 0.878 -1.474 1.754
H12 -3.348 0.466 -1.665
H13 -1.729 0.707 -2.330
H14 -0.542 2.762 0.039
H15 1.398 2.032 -1.227
H16 1.166 1.281 1.051
H17 -0.415 1.167 1.810
H18 -0.850 -0.968 0.488
H19 0.766 -1.366 -1.333
H20 2.052 -0.570 -0.461
H21 2.405 -2.754 0.680
H22 0.685 -3.131 0.394
H23 1.731 -0.907 2.214
H24 0.290 -1.911 2.557

Forces:
N1 -86.4 4.5 155.3
C2 106.3 94.1 -64.1
O3 -24.2 -33.0 11.2
C4 -184.1 -34.0 81.8
C5 101.7 -49.0 -149.7
O6 -16.5 28.3 76.6
C7 160.8 -11.6 -66.6
C8 -34.4 -4.3 -54.6
C9 69.7 101.1 408.3
C10 92.6 20.0 -84.4
C11 62.5 98.1 19.2
H12 26.1 1.3 -21.9
H13 56.5 -9.4 -84.2
H14 -5.7 -28.6 -2.2
H15 -5.6 10.1 4.4
H16 -58.3 -18.3 1.4
H17 -47.5 10.0 54.2
H18 49.6 8.6 19.2
H19 -96.0 -67.9 -249.9
H20 -6.5 -6.2 -15.0
H21 -47.3 2.7 4.4
H22 -38.4 -73.1 -1.0
H23 -67.6 -39.8 -34.8
H24 -7.1 -3.5 -7.8